Computed forces (±9 meV/Å), one bond to hydrogen stretched or pressed. Atoms in the order of the SMILES, hydrogens last

molecule                         bond    relaxed length (Å)  length (Å)  force on H, away from its neighbour (meV/Å)  energy above the relaxed shape (meV)
C[Si](C)(C)[C@H]1CC[C@H](Cl)CC1  C1–H14  1.091               0.961       6307                                         362
C[Si](C)(C)C=C=CS                C3–H13  1.091               1.309       -3925                                        524